**Bonds broken and formed (computed, gas phase, 298.15 K, bond dissociation enthalpies in kJ/mol, ±2 kJ/mol)**

CC(=O)NCNCC#N + O → CC(=O)NCO + N#CCN: ΔH 27.1 kJ/mol
  broken: C-N in CC(=O)NCNCC#N 349.6, O-H in O 496.4
  formed: C-O in CC(=O)NCO 389.3, N-H in N#CCN 429.6

OCCCCCS + BrBr → OCCCCBr + SCBr: ΔH -21.5 kJ/mol
  broken: C-C in OCCCCCS 347.9, Br-Br in BrBr 192.5
  formed: C-Br in OCCCCBr 301.2, C-Br in SCBr 260.7